# Bond dissociation enthalpies, calculated (gas phase, 298.15 K, from a machine-learned potential, ±2 kJ/mol)

## FC(F)(F)C1C=CCCC1C1CO1

bond	radicals formed	bond dissociation enthalpy (kJ/mol)
C-F	fluorine atom, [F] + F[C](F)C1C=CCCC1C1CO1	531.2
C-H	FC(F)(F)C1[C]=CCCC1C1CO1 + hydrogen atom, [H]	464.3
C-H	FC(F)(F)C1C=[C]CCC1C1CO1 + hydrogen atom, [H]	460.7
C-H	FC(F)(F)C1C=CCCC1C1[CH]O1 + hydrogen atom, [H]	436.7
C-H	FC(F)(F)C1C=CCCC1[C]1CO1 + hydrogen atom, [H]	430.2
C-H	FC(F)(F)C1C=CC[CH]C1C1CO1 + hydrogen atom, [H]	417.1
C-C	FC(F)(F)C1[CH]CCC=C1 + [CH]1CO1	398.1
C-H	FC(F)(F)C1C=CCC[C]1C1CO1 + hydrogen atom, [H]	397.5
C-H	FC(F)(F)C1C=C[CH]CC1C1CO1 + hydrogen atom, [H]	352.9
C-H	FC(F)(F)[C]1C=CCCC1C1CO1 + hydrogen atom, [H]	352.2
C-C	F[C](F)F + [CH]1C=CCCC1C1CO1	351.8

## C=C(Br)COC=CO

bond	radicals formed	bond dissociation enthalpy (kJ/mol)
C-H	C=C(Br)COC=[C]O + hydrogen atom, [H]	470.7
C-H	C=C(Br)CO[C]=CO + hydrogen atom, [H]	464.1
C-H	[CH]=C(Br)COC=CO + hydrogen atom, [H]	462.9
C-O	[CH]=COCC(=C)Br + hydroxyl radical, [OH]	453.7
C-O	C=C(Br)C[O] + [CH]=CO	415.6
C-C	C=[C]Br + [CH2]OC=CO	405.6
C-H	C=C(Br)[CH]OC=CO + hydrogen atom, [H]	351.9
C-Br	C=[C]COC=CO + bromine atom, [Br]	331.8
O-H	C=C(Br)COC=C[O] + hydrogen atom, [H]	327.8
C-O	[CH2]C(=C)Br + [O]C=CO	160.3

## C=C(COC=CBr)N(C)C

bond	radicals formed	bond dissociation enthalpy (kJ/mol)
C-H	[CH]=C(COC=CBr)N(C)C + hydrogen atom, [H]	474.3
C-H	C=C(COC=[C]Br)N(C)C + hydrogen atom, [H]	461.2
C-H	C=C(CO[C]=CBr)N(C)C + hydrogen atom, [H]	446.0
C-O	C=C(C[O])N(C)C + [CH]=CBr	412.5
C-C	C=[C]N(C)C + [CH2]OC=CBr	398.6
C-N	C=[C]COC=CBr + C[N]C	394.5
C-H	[CH2]N(C)C(=C)COC=CBr + hydrogen atom, [H]	380.3
C-H	C=C([CH]OC=CBr)N(C)C + hydrogen atom, [H]	373.6
C-Br	[CH]=COCC(=C)N(C)C + bromine atom, [Br]	342.0
C-N	C=C(COC=CBr)[N]C + methyl radical, [CH3]	292.7
C-O	[CH2]C(=C)N(C)C + [O]C=CBr	210.6

## O=Cc1cccc(C(=O)O)n1

bond	radicals formed	bond dissociation enthalpy (kJ/mol)
C-H	O=Cc1cc[c]c(C(=O)O)n1 + hydrogen atom, [H]	486.4
C-H	O=Cc1[c]ccc(C(=O)O)n1 + hydrogen atom, [H]	485.7
C-H	O=Cc1c[c]cc(C(=O)O)n1 + hydrogen atom, [H]	473.1
O-H	[O]C(=O)c1cccc(C=O)n1 + hydrogen atom, [H]	470.5
C-O	O=[C]c1cccc(C=O)n1 + hydroxyl radical, [OH]	469.7
C-C	O=Cc1ccc[c]n1 + O=[C]O	426.4
C-C	formyl radical, [CH]=O + O=C(O)c1ccc[c]n1	394.6
C-H	O=[C]c1cccc(C(=O)O)n1 + hydrogen atom, [H]	390.2

## C#CCNC(=O)OCC(=O)O

bond	radicals formed	bond dissociation enthalpy (kJ/mol)
C-H	[C]#CCNC(=O)OCC(=O)O + hydrogen atom, [H]	559.5
C-C	[C]#C + [CH2]NC(=O)OCC(=O)O	487.5
O-H	C#CCNC(=O)OCC([O])=O + hydrogen atom, [H]	465.7
C-O	C#CCNC(=O)OC[C]=O + hydroxyl radical, [OH]	457.2
N-H	C#CC[N]C(=O)OCC(=O)O + hydrogen atom, [H]	454.4
C-N	C#CC[NH] + O=[C]OCC(=O)O	432.1
C-O	C#CCN[C]=O + [O]CC(=O)O	420.5
C-H	C#CCNC(=O)O[CH]C(=O)O + hydrogen atom, [H]	385.6
C-C	C#CCNC(=O)O[CH2] + O=[C]O	376.6
C-O	C#CCNC([O])=O + [CH2]C(=O)O	350.0
C-H	C#C[CH]NC(=O)OCC(=O)O + hydrogen atom, [H]	348.9
C-N	C#C[CH2] + [NH]C(=O)OCC(=O)O	347.2